# Conformers of NCOCOc1ncns1 (computed, gas phase, atoms numbered as in the SMILES, hydrogens last, ±0.4 kJ/mol)

| conformer | shape | energy above the lowest (kJ/mol) |
| --- | --- | --- |
| 1 | H11-N1-C2-O3 63°; N1-C2-O3-C4 173°; C2-O3-C4-O5 69°; O3-C4-O5-C6 77°; C4-O5-C6-N7 10° | 0.00 |
| 2 | H11-N1-C2-O3 59°; N1-C2-O3-C4 -93°; C2-O3-C4-O5 71°; O3-C4-O5-C6 179°; C4-O5-C6-N7 0° | 0.33 |
| 3 | H11-N1-C2-O3 -58°; N1-C2-O3-C4 173°; C2-O3-C4-O5 73°; O3-C4-O5-C6 178°; C4-O5-C6-N7 0° | 0.44 |
| 4 | H11-N1-C2-O3 -63°; N1-C2-O3-C4 83°; C2-O3-C4-O5 -72°; O3-C4-O5-C6 -64°; C4-O5-C6-N7 -165° | 1.86 |
| 5 | H11-N1-C2-O3 -58°; N1-C2-O3-C4 177°; C2-O3-C4-O5 68°; O3-C4-O5-C6 59°; C4-O5-C6-N7 162° | 2.31 |

17
NCOCOc1ncns1 conformer 1, 0.00 kJ/mol
N 2.938 0.148 1.190
C 1.694 -0.531 1.190
O 1.145 -0.613 -0.140
C 0.012 -1.384 -0.215
O -1.108 -0.763 0.454
C -1.697 0.226 -0.211
N -1.491 0.559 -1.452
C -2.318 1.611 -1.736
N -3.120 2.096 -0.823
S -2.882 1.210 0.559
H 2.831 1.104 0.885
H 3.599 -0.306 0.577
H 1.827 -1.548 1.566
H 0.989 -0.002 1.830
H 0.118 -2.332 0.314
H -0.231 -1.521 -1.263
H -2.306 2.046 -2.723

17
NCOCOc1ncns1 conformer 2, 0.33 kJ/mol
N 0.178 2.543 1.465
C 0.250 1.310 2.174
O 1.177 0.343 1.641
C 0.631 -0.538 0.757
O 0.334 0.177 -0.482
C -0.175 -0.580 -1.441
N -0.422 -1.858 -1.354
C -0.941 -2.256 -2.556
N -1.107 -1.398 -3.529
S -0.588 0.079 -2.979
H -0.097 2.393 0.505
H 1.072 3.012 1.466
H 0.595 1.499 3.186
H -0.739 0.851 2.206
H -0.309 -0.972 1.106
H 1.357 -1.314 0.534
H -1.217 -3.290 -2.700

17
NCOCOc1ncns1 conformer 3, 0.44 kJ/mol
N 2.499 1.457 2.276
C 1.413 0.772 1.678
O 1.673 0.494 0.286
C 0.723 -0.293 -0.296
O -0.473 0.515 -0.482
C -1.476 -0.114 -1.071
N -1.468 -1.354 -1.475
C -2.691 -1.610 -2.033
N -3.609 -0.680 -2.084
S -2.970 0.685 -1.388
H 3.355 0.928 2.196
H 2.642 2.359 1.847
H 1.251 -0.182 2.185
H 0.513 1.379 1.751
H 1.075 -0.615 -1.271
H 0.441 -1.153 0.318
H -2.898 -2.589 -2.437

17
NCOCOc1ncns1 conformer 4, 1.86 kJ/mol
N 1.588 1.660 0.012
C 0.586 2.027 -0.926
O -0.325 0.981 -1.336
C -1.381 0.771 -0.482
O -1.002 0.146 0.753
C -0.504 -1.087 0.657
N -0.395 -1.851 1.706
C 0.133 -3.041 1.299
N 0.430 -3.246 0.040
S 0.077 -1.853 -0.782
H 1.199 1.372 0.897
H 2.184 0.926 -0.340
H -0.010 2.844 -0.516
H 1.055 2.344 -1.851
H -2.091 0.126 -0.997
H -1.847 1.702 -0.159
H 0.302 -3.823 2.024